# Isomers of C11H14O2S, calculated (gas phase, 298.15 K, machine-learned potential, ±3 kJ/mol)

isomer	enthalpy above the lowest of these (kJ/mol)
CS[C@H](Cc1ccc(C)cc1)C(=O)O	0
CS[C@H](CCc1ccccc1)C(=O)O	9
COc1ccc([C@H](CS)CC=O)cc1	136
COc1ccc([C@H](C=O)CSC)cc1	143
C=CS(=O)(=O)CCCc1ccccc1	157
C[S@](=O)C[C@@H](CC=O)c1ccccc1	158